**Tautomeric equilibria, computed (isolated molecules, 298.15 K, ±3 kJ/mol)**

tautomer A: tautomer B; ΔH (A to B) (kJ/mol); ΔG (A to B) (kJ/mol)
CC(=O)NC(CO)C(O)=NCN(C)C: CC(=O)NC(CO)C(=O)NCN(C)C; -56; -56
CC(=O)NC(CO)=C(O)NCN(C)C: CC(=O)NC(CO)C(=O)NCN(C)C; -100; -102
CC(O)=NC(CO)C(O)=NCN(C)C: CC(=O)NC(CO)C(=O)NCN(C)C; -108; -110
CC(O)=NC(CO)C(=O)NCN(C)C: CC(=O)NC(CO)C(=O)NCN(C)C; -56; -57
CC(=O)NCC(C#N)=C(O)NCC(C)(C)C: CC(=O)NCC(C#N)C(=O)NCC(C)(C)C; -33; -38
C=C(O)NCC(C#N)C(=O)NCC(C)(C)C: CC(=O)NCC(C#N)C(=O)NCC(C)(C)C; -102; -109
CC(O)=NCC(C#N)=C(O)NCC(C)(C)C: CC(=O)NCC(C#N)C(=O)NCC(C)(C)C; -117; -122
CC(=O)NCC(C#N)C(O)=NCC(C)(C)C: CC(=O)NCC(C#N)C(=O)NCC(C)(C)C; -69; -67
CC(O)=NCC(C(=O)NCO)=C(C)O: CC(=O)NCC(C(C)=O)C(=O)NCO; -95; -96
CC(=O)NCC(C(C)=O)C(O)=NCO: CC(=O)NCC(C(C)=O)C(=O)NCO; -71; -72
C=C(O)NCC(C(O)=NCO)=C(C)O: CC(=O)NCC(C(C)=O)C(=O)NCO; -193; -194
CC(=O)NCC(C(C)=O)=C(O)NCO: CC(=O)NCC(C(C)=O)C(=O)NCO; -27; -28
CC(=O)NCC(C(O)=NCC(C)(C)C)=C(N)O: CC(=O)NCC(C(N)=O)C(=O)NCC(C)(C)C; -133; -133
C=C(O)NCC(C(=N)O)C(=O)NCC(C)(C)C: CC(=O)NCC(C(N)=O)C(=O)NCC(C)(C)C; -179; -179
C=C(O)NCC(C(O)=NCC(C)(C)C)=C(N)O: CC(=O)NCC(C(N)=O)C(=O)NCC(C)(C)C; -225; -226
CC(O)=NCC(C(N)=O)=C(O)NCC(C)(C)C: CC(=O)NCC(C(N)=O)C(=O)NCC(C)(C)C; -130; -129
C=C(O)NC=C(S)C(O)NCc1ccccc1: CC(=O)NCC(S)C(=O)NCc1ccccc1; -214; -211
C=C(O)NCC(S)C(=O)NCc1ccccc1: CC(=O)NCC(S)C(=O)NCc1ccccc1; -122; -121
CC(=O)NCC(=S)C(O)NCc1ccccc1: CC(=O)NCC(S)C(=O)NCc1ccccc1; -128; -122
CC(=O)NCC(S)C(O)=NCc1ccccc1: CC(=O)NCC(S)C(=O)NCc1ccccc1; -80; -74
CC(O)=NCN=C(O)C(CC1CC1)C(C)(C)C: CC(=O)NCNC(=O)C(CC1CC1)C(C)(C)C; -118; -123
CC(O)=NCNC(=O)C(CC1CC1)C(C)(C)C: CC(=O)NCNC(=O)C(CC1CC1)C(C)(C)C; -64; -65
C=C(O)NCNC(O)=C(CC1CC1)C(C)(C)C: CC(=O)NCNC(=O)C(CC1CC1)C(C)(C)C; -250; -253
CC(=O)NCN=C(O)C(CC1CC1)C(C)(C)C: CC(=O)NCNC(=O)C(CC1CC1)C(C)(C)C; -91; -94
C=C(O)NCNC(=O)C(CC1CC1)C(N)=O: CC(=O)NCNC(=O)C(CC1CC1)C(N)=O; -108; -108
CC(O)=NCNC(=O)C(CC1CC1)C(=N)O: CC(=O)NCNC(=O)C(CC1CC1)C(N)=O; -119; -116
CC(=O)NCN=C(O)C(CC1CC1)=C(N)O: CC(=O)NCNC(=O)C(CC1CC1)C(N)=O; -86; -91
C=C(O)NCNC(O)=C(CC1CC1)C(=N)O: CC(=O)NCNC(=O)C(CC1CC1)C(N)=O; -210; -216